Bond strengths, computed (isolated molecules, 298.15 K, machine-learned potential, ±0.02 eV):

**CC1CSC(N(C)c2nc[nH]n2)C1**

bond: radicals formed | bond dissociation enthalpy (eV)
- C-H: CC1CSC(N(C)c2n[c][nH]n2)C1 + [H] (hydrogen atom) | 5.115
- C-N: C[N]C1CC(C)CS1 + [c]1nc[nH]n1 | 4.504
- C-H: [CH2]C1CSC(N(C)c2nc[nH]n2)C1 + [H] (hydrogen atom) | 4.430
- C-H: CC1[CH]C(N(C)c2nc[nH]n2)SC1 + [H] (hydrogen atom) | 4.232
- C-H: C[C]1CSC(N(C)c2nc[nH]n2)C1 + [H] (hydrogen atom) | 4.144
- C-H: [CH2]N(c1nc[nH]n1)C1CC(C)CS1 + [H] (hydrogen atom) | 4.049
- C-H: CC1CS[C](N(C)c2nc[nH]n2)C1 + [H] (hydrogen atom) | 3.970
- C-H: CC1[CH]SC(N(C)c2nc[nH]n2)C1 + [H] (hydrogen atom) | 3.955
- N-H: CC1CSC(N(C)C2=N[N]C=N2)C1 + [H] (hydrogen atom) | 3.853
- C-C: [CH3] (methyl radical) + CN(c1nc[nH]n1)C1C[CH]CS1 | 3.792
- C-N: CC1CSC([N]c2nc[nH]n2)C1 + [CH3] (methyl radical) | 3.215
- C-N: CC1C[CH]SC1 + C[N]c1nc[nH]n1 | 3.006

**N#Cn1cncn1**

- C-H: N#Cn1[c]ncn1 + [H] (hydrogen atom) | 5.207
- C-H: N#Cn1cn[c]n1 + [H] (hydrogen atom) | 5.191
- C-N: [C]#N + C1=NC=N[N]1 | 4.766